# Conformers, calculated (gas phase, atoms numbered as in the SMILES, hydrogens last, ±0.4 kJ/mol)

## C=Cc1cccc(C(=O)NCN(C)C)c1

conformer: shape | energy above the lowest (kJ/mol)
1: C1-C2-C3-C4 167°; C6-C7-C8-O9 -26°; C7-C8-N10-C11 179°; C8-N10-C11-N12 -99°; N10-C11-N12-C13 63° | 0.0
2: C1-C2-C3-C4 -9°; C6-C7-C8-O9 -156°; C7-C8-N10-C11 177°; C8-N10-C11-N12 -95°; N10-C11-N12-C13 -63° | 0.1
3: C1-C2-C3-C4 -9°; C6-C7-C8-O9 -24°; C7-C8-N10-C11 178°; C8-N10-C11-N12 -98°; N10-C11-N12-C13 63° | 0.2
4: C1-C2-C3-C4 -4°; C6-C7-C8-O9 22°; C7-C8-N10-C11 179°; C8-N10-C11-N12 -96°; N10-C11-N12-C13 -64° | 0.7
5: C1-C2-C3-C4 170°; C6-C7-C8-O9 -28°; C7-C8-N10-C11 172°; C8-N10-C11-N12 -109°; N10-C11-N12-C13 70° | 2.7

## CCNS(=O)(=O)c1cccc(C(F)(F)F)c1

1: C1-C2-N3-S4 169°; C2-N3-S4-O5 177°; N3-S4-C7-C8 89°; C10-C11-C12-F13 -144° | 0.0
2: C1-C2-N3-S4 170°; C2-N3-S4-O5 -51°; N3-S4-C7-C8 -93°; C10-C11-C12-F13 28° | 0.3
3: C1-C2-N3-S4 176°; C2-N3-S4-O5 27°; N3-S4-C7-C8 109°; C10-C11-C12-F13 65° | 3.4
4: C1-C2-N3-S4 -176°; C2-N3-S4-O5 -161°; N3-S4-C7-C8 77°; C10-C11-C12-F13 -17° | 3.4
5: C1-C2-N3-S4 176°; C2-N3-S4-O5 161°; N3-S4-C7-C8 -76°; C10-C11-C12-F13 -154° | 3.4

## O=S(=O)(C1CCCCC1)[C@@H]1[C@@H](CCO)[C@H]2CCNC[C@@H]21

1: O1-S2-C4-C5 -61°; O1-S2-C10-C11 73°; C10-C11-C12-C13 -66°; C11-C12-C13-O14 -53°; C12-C13-O14-H38 75°; S2 on C4 equatorial; C11 on C15 equatorial; C10 on C20 equatorial; hydrogen bond O14-H···O3 2.16 Å | 0.0
2: O1-S2-C4-C5 179°; O1-S2-C10-C11 158°; C10-C11-C12-C13 -81°; C11-C12-C13-O14 65°; C12-C13-O14-H38 75°; S2 on C4 equatorial; C11 on C15 equatorial; C10 on C20 equatorial | 7.2
3: O1-S2-C4-C5 60°; O1-S2-C10-C11 78°; C10-C11-C12-C13 -76°; C11-C12-C13-O14 72°; C12-C13-O14-H38 -168°; S2 on C4 equatorial; C11 on C15 equatorial; C10 on C20 equatorial | 7.9
4: O1-S2-C4-C5 -64°; O1-S2-C10-C11 76°; C10-C11-C12-C13 176°; C11-C12-C13-O14 59°; C12-C13-O14-H38 60°; S2 on C4 equatorial; C11 on C15 equatorial; C10 on C20 equatorial | 12.2
5: O1-S2-C4-C5 60°; O1-S2-C10-C11 76°; C10-C11-C12-C13 -77°; C11-C12-C13-O14 175°; C12-C13-O14-H38 64°; S2 on C4 equatorial; C11 on C15 equatorial; C10 on C20 equatorial | 12.4

## O=S(=O)(C1CCCCC1)[C@@H]1[C@@H]2CNCC[C@@H]2[C@@H]1CCO

1: O1-S2-C4-C5 -62°; O1-S2-C10-C11 166°; C16-C17-C18-C19 81°; C17-C18-C19-O20 -176°; C18-C19-O20-H47 -56° | 0.0
2: O1-S2-C4-C5 -54°; O1-S2-C10-C11 67°; C16-C17-C18-C19 80°; C17-C18-C19-O20 66°; C18-C19-O20-H47 -177° | 0.1
3: O1-S2-C4-C5 56°; O1-S2-C10-C11 93°; C16-C17-C18-C19 172°; C17-C18-C19-O20 -53°; C18-C19-O20-H47 -176° | 4.8
4: O1-S2-C4-C5 -59°; O1-S2-C10-C11 160°; C16-C17-C18-C19 70°; C17-C18-C19-O20 63°; C18-C19-O20-H47 64° | 7.2
5: O1-S2-C4-C5 -171°; O1-S2-C10-C11 90°; C16-C17-C18-C19 170°; C17-C18-C19-O20 115°; C18-C19-O20-H47 -41°; hydrogen bond O20-H···O1 1.85 Å | 7.7

## C#Cn1nnc(NC(C)=O)n1

1: N5-C6-N7-C8 180°; C6-N7-C8-C9 0° | 0.0
2: N5-C6-N7-C8 -1°; C6-N7-C8-C9 0° | 2.4
3: N5-C6-N7-C8 -177°; C6-N7-C8-C9 -178° | 8.8
4: N5-C6-N7-C8 -38°; C6-N7-C8-C9 -176° | 15.8

16
C#Cn1nnc(NC(C)=O)n1 conformer 1, 0.0 kJ/mol
C 1.15 -0.35 3.93
C 1.21 -0.37 2.74
N 1.29 -0.38 1.39
N 2.40 -0.71 0.73
N 2.11 -0.62 -0.53
C 0.80 -0.23 -0.60
N 0.21 -0.05 -1.82
C -1.08 0.33 -2.15
C -2.04 0.60 -1.04
O -1.37 0.42 -3.33
N 0.25 -0.07 0.59
H 1.09 -0.34 4.99
H 0.82 -0.22 -2.61
H -2.15 -0.28 -0.40
H -3.00 0.87 -1.48
H -1.68 1.40 -0.40

16
C#Cn1nnc(NC(C)=O)n1 conformer 2, 2.4 kJ/mol
C -3.36 -2.96 1.16
C -2.45 -2.23 0.89
N -1.41 -1.41 0.59
N -0.16 -1.66 0.98
N 0.57 -0.69 0.52
C -0.29 0.13 -0.15
N 0.06 1.29 -0.80
C 1.29 1.93 -0.93
C 2.49 1.31 -0.29
O 1.32 2.96 -1.57
N -1.54 -0.29 -0.13
H -4.17 -3.61 1.40
H -0.70 1.77 -1.26
H 2.66 0.31 -0.69
H 2.34 1.19 0.78
H 3.34 1.95 -0.50

16
C#Cn1nnc(NC(C)=O)n1 conformer 3, 8.8 kJ/mol
C 3.45 2.60 1.74
C 2.76 1.68 1.38
N 1.99 0.65 0.98
N 2.35 -0.63 1.16
N 1.38 -1.34 0.68
C 0.45 -0.46 0.22
N -0.70 -0.94 -0.35
C -1.72 -0.19 -0.92
C -2.87 -1.02 -1.41
O -1.68 1.01 -1.00
N 0.80 0.81 0.39
H 4.06 3.41 2.06
H -0.77 -1.94 -0.35
H -3.60 -1.12 -0.61
H -2.57 -2.02 -1.72
H -3.35 -0.51 -2.24

16
C#Cn1nnc(NC(C)=O)n1 conformer 4, 15.8 kJ/mol
C 4.31 -2.11 -0.14
C 3.17 -1.77 0.00
N 1.88 -1.40 0.17
N 0.93 -2.23 0.60
N -0.16 -1.54 0.65
C 0.16 -0.29 0.23
N -0.71 0.78 0.18
C -2.05 0.69 -0.18
C -2.73 2.03 -0.22
O -2.59 -0.35 -0.42
N 1.44 -0.16 -0.09
H 5.32 -2.41 -0.27
H -0.27 1.68 0.17
H -3.77 1.89 -0.50
H -2.25 2.69 -0.95
H -2.69 2.52 0.76

## O=C(O)CC[C@@H](O)[C@@H](O)CCO

1: O1-C2-O3-H13 1°; O1-C2-C4-C5 9°; C2-C4-C5-C6 -69°; C4-C5-C6-O7 89°; C5-C6-O7-H19 -42°; hydrogen bond O7-H···O1 1.86 Å; hydrogen bond O12-H···O9 1.99 Å | 0.0
2: O1-C2-O3-H13 0°; O1-C2-C4-C5 -137°; C2-C4-C5-C6 66°; C4-C5-C6-O7 67°; C5-C6-O7-H19 174°; hydrogen bond O7-H···O9 2.22 Å; hydrogen bond O9-H···O12 1.90 Å | 7.6
3: O1-C2-O3-H13 -1°; O1-C2-C4-C5 -151°; C2-C4-C5-C6 66°; C4-C5-C6-O7 57°; C5-C6-O7-H19 81°; hydrogen bond O7-H···O9 2.17 Å; hydrogen bond O9-H···O12 1.99 Å | 9.9
4: O1-C2-O3-H13 0°; O1-C2-C4-C5 7°; C2-C4-C5-C6 68°; C4-C5-C6-O7 56°; C5-C6-O7-H19 -160°; hydrogen bond O7-H···O12 1.97 Å | 10.6
5: O1-C2-O3-H13 0°; O1-C2-C4-C5 84°; C2-C4-C5-C6 55°; C4-C5-C6-O7 52°; C5-C6-O7-H19 -78°; hydrogen bond O12-H···O9 2.08 Å | 17.3